Enthalpies of isomers of C11H20O (calculated, isolated molecules, 298.15 K, ±0.01 eV)

isomer	ΔH relative to the lowest isomer listed (eV)
CC(C)C/C=C/C(=O)CC(C)C	0.000
CC(C)C/C=C\C(=O)CC(C)C	0.082